## Proton affinities, computed (isolated molecules, 298.15 K, ±2 kJ/mol)

### COCCC=Cc1ccccc1

ion formed	atom	proton affinity (kJ/mol)
C[OH+]CCC=Cc1ccccc1	O	852.4

### O=C(OCC(F)(F)F)c1cccc(Cl)c1

ion formed	atom	proton affinity (kJ/mol)
[OH+]=C(OCC(F)(F)F)c1cccc(Cl)c1	O	800.3

### CC(=O)NCCCCC(N)=O

ion formed	atom	proton affinity (kJ/mol)
CC(=O)NCCCCC(N)=[OH+]	O	969.7
CC(=[OH+])NCCCCC(N)=O	O	966.4